# Conformers (calculated, gas phase, atoms numbered as in the SMILES, hydrogens last, ±0.004 eV)

## c1occ2c1SCC[C@H]1CCO[C@@H]21

conformer	shape	energy above the lowest (eV)
1	differs in other angles	0.000
2	differs in other angles	0.023
3	differs in other angles	0.056
4	differs in other angles	0.079
5	differs in other angles	0.095

## C=Cc1cnc(OC)nc1

conformer	shape	energy above the lowest (eV)
1	C1-C2-C3-C4 8°; N5-C6-O7-C8 -179°	0.000
2	C1-C2-C3-C4 16°; N5-C6-O7-C8 0°	0.007

## O=C1C[C@H](C(F)(F)F)CCN1C(F)(F)F

conformer	shape	energy above the lowest (eV)
1	C3-C4-C5-F6 57°; C10-N11-C12-F13 -148°	0.000
2	C3-C4-C5-F6 -180°; C10-N11-C12-F13 -85°	0.071
3	C3-C4-C5-F6 -180°; C10-N11-C12-F13 -21°	0.110